Geometry, calculated (isolated molecules, Å, at the energy minimum)

**COC(=O)[C@H]1COC(=O)[C@H]1N, C6H9NO4**

Rotational constants (GHz): 2.054, 0.804, 0.721

20
COC(=O)[C@H]1COC(=O)[C@H]1N
H -2.0668 -1.3103 -0.9188
H 2.6433 1.9628 0.8927
H 2.4670 3.1881 -0.3965
C 0.4579 0.7421 0.1339
O 1.1710 1.6508 -0.5396
C -0.2692 -0.1859 -0.8063
C -1.4506 -0.8720 -0.1281
N -2.2863 -0.0260 0.6853
H -0.5396 0.3542 -1.7088
H -1.7733 0.2494 1.5135
H 0.3276 -1.8601 -2.0585
H 1.6820 -1.1668 -1.1421
H -3.0893 -0.5535 1.0004
C -0.7791 -2.0533 0.5712
O -1.1881 -2.6806 1.4999
C 0.6208 -1.3972 -1.1163
O 0.3984 -2.3296 -0.0485
O 0.4447 0.6541 1.3366
H 1.2865 3.1009 0.9414
C 1.9432 2.5329 0.2886

**COC(=O)[C@H]1COC(=O)[C@@H]1N, C6H9NO4**

Rotational constants (GHz): 2.474, 0.685, 0.566

20
COC(=O)[C@H]1COC(=O)[C@@H]1N
H -0.5787 -3.3865 0.2080
H 0.8282 -1.4082 1.0306
O -0.6143 2.0348 -0.0320
H -0.3418 3.1885 1.6739
O 1.8128 -1.1046 -1.5977
O 1.4846 -3.2691 -1.1082
C 0.2562 -1.5549 0.1041
C 1.2330 -2.1181 -0.9115
H -0.8292 -0.3023 -1.2425
H 1.9817 0.6121 -0.4644
C -0.0480 -0.1927 -0.4879
H -1.3221 -2.2745 1.1555
H -1.1171 3.9644 0.2643
C -1.0557 3.0648 0.8645
O -0.7274 0.5874 1.6833
H 1.1716 0.7941 -2.0345
C -0.4990 0.8221 0.5241
C 1.2794 0.1571 -1.1638
N -0.8872 -2.4231 0.2559
H -2.0269 2.8087 1.2784

**COC(=O)[C@H]1COC(=O)[C@H]1OC(F)(F)F, C7H7F3O5**

Rotational constants (GHz): 0.703, 0.592, 0.375

22
COC(=O)[C@H]1COC(=O)[C@H]1OC(F)(F)F
H 1.6376 0.7555 -3.3452
O 0.4690 -0.4413 1.2521
H 2.6247 0.2476 -1.9620
C 1.3194 0.1839 2.0922
H -0.5979 1.3477 1.0995
F 1.7920 1.3188 1.5679
C -1.0918 -0.0788 -0.5126
C -1.8908 -0.3118 1.7075
C -1.8285 -1.3999 -0.3180
O -2.2496 -0.0155 2.8045
O 0.7470 0.9882 -1.4827
C 0.0835 -0.1693 -1.4505
H -1.1365 -2.2379 -0.2855
F 0.7532 0.4977 3.2514
H -1.7781 0.6836 -0.8851
O 0.3743 -1.1467 -2.0869
O -2.4818 -1.2674 0.9573
H -2.5942 -1.5834 -1.0635
H 2.3243 1.9853 -2.2446
C 1.9132 0.9862 -2.3202
C -0.7220 0.2864 0.9121
F 2.3331 -0.6288 2.3121

**COC(=O)[C@H]1COC(=O)[C@@H]1OC(F)(F)F, C7H7F3O5**

Rotational constants (GHz): 0.666, 0.589, 0.354

22
COC(=O)[C@H]1COC(=O)[C@@H]1OC(F)(F)F
O 0.0600 3.3769 -1.6830
H -0.8305 -0.5313 -2.8718
H 0.9797 -0.3173 -1.2747
C 0.0311 1.3522 -0.3219
C 1.3370 1.6331 1.5944
O 0.3517 -2.1146 0.2024
O 1.2692 1.7255 0.2552
C -0.0042 -0.0573 -0.8901
C -0.4854 -1.0834 0.1043
O -1.5141 -0.9732 0.7211
F 1.1041 0.3838 2.0243
O -0.8241 1.4794 -2.4947
C -1.0084 0.1323 -2.0323
C -0.2158 2.2282 -1.5489
H -2.0293 0.0177 -1.6711
F 2.5484 1.9844 1.9672
C -0.0428 -3.1077 1.1628
H -0.7951 1.5039 0.3771
F 0.4519 2.4181 2.2063
H -0.0788 -2.6663 2.1546
H -1.0209 -3.5059 0.9089
H 0.7161 -3.8784 1.1099